Calculated positions (Å), relaxed molecules. Atoms in the order of the SMILES, hydrogens last

**C[C@H](CC(=O)O)OS(C)(=O)=O**

Bonds of each atom but hydrogen, with their lengths:
C1: C2 1.511, H12 1.086, H13 1.089, H14 1.090
C2: C1 1.511, C3 1.511, O7 1.455, H15 1.089
C3: C2 1.511, C4 1.504, H16 1.090, H17 1.090
C4: C3 1.504, O5 1.204, O6 1.344
O5: C4 1.204
O6: C4 1.344, H18 0.965
O7: C2 1.455, S8 1.585
S8: O7 1.585, C9 1.757, O10 1.427, O11 1.418
C9: S8 1.757, H19 1.085, H20 1.085, H21 1.087
O10: S8 1.427
O11: S8 1.418

C2 [C@H]: H15, C3, O7 anticlockwise seen from C1

atom x y z
C1 2.339 0.464 0.068
C2 0.847 0.378 -0.155
C3 0.165 1.716 0.014
C4 -1.292 1.677 -0.357
O5 -1.811 0.853 -1.065
O6 -1.968 2.709 0.176
O7 0.253 -0.482 0.857
S8 0.143 -2.038 0.574
C9 -1.445 -2.175 -0.165
O10 1.128 -2.402 -0.392
O11 0.110 -2.652 1.852
H12 2.788 -0.520 -0.032
H13 2.549 0.853 1.063
H14 2.785 1.129 -0.671
H15 0.622 -0.036 -1.137
H16 0.643 2.454 -0.631
H17 0.268 2.071 1.039
H18 -2.879 2.632 -0.134
H19 -2.186 -1.841 0.553
H20 -1.476 -1.565 -1.062
H21 -1.581 -3.228 -0.400

**O=C(/C=C/c1ccco1)OCOc1ccccc1**

Bonds of each atom but hydrogen, with their lengths:
O1: C2 1.203
C2: O1 1.203, C3 1.471, O10 1.362
C3: C2 1.471, C4 1.341, H19 1.079
C4: C3 1.341, C5 1.434, H20 1.083
C5: C4 1.434, C6 1.365, O9 1.364
C6: C5 1.365, C7 1.426, H21 1.076
C7: C6 1.426, C8 1.357, H22 1.075
C8: C7 1.357, O9 1.356, H23 1.074
O9: C5 1.364, C8 1.356
O10: C2 1.362, C11 1.420
C11: O10 1.420, O12 1.390, H24 1.088, H25 1.083
O12: C11 1.390, C13 1.372
C13: O12 1.372, C14 1.393, C18 1.391
C14: C13 1.393, C15 1.385, H26 1.081
C15: C14 1.385, C16 1.393, H27 1.080
C16: C15 1.393, C17 1.387, H28 1.081
C17: C16 1.387, C18 1.394, H29 1.081
C18: C13 1.391, C17 1.394, H30 1.079

C3=C4 E: C2 and C5 on opposite sides

atom x y z
O1 1.017 -2.430 0.617
C2 0.991 -1.227 0.637
C3 1.795 -0.330 -0.207
C4 2.682 -0.856 -1.064
C5 3.524 -0.101 -1.946
C6 4.471 -0.493 -2.848
C7 4.985 0.698 -3.440
C8 4.313 1.722 -2.856
O9 3.421 1.259 -1.945
O10 0.199 -0.504 1.476
C11 -0.701 -1.260 2.273
O12 -1.888 -1.521 1.598
C13 -2.776 -0.486 1.445
C14 -4.035 -0.846 0.971
C15 -5.006 0.125 0.788
C16 -4.732 1.460 1.078
C17 -3.473 1.809 1.543
C18 -2.483 0.845 1.725
H19 1.642 0.734 -0.112
H20 2.786 -1.933 -1.108
H21 4.757 -1.510 -3.054
H22 5.746 0.783 -4.194
H23 4.352 2.789 -2.974
H24 -0.875 -0.658 3.163
H25 -0.265 -2.224 2.505
H26 -4.230 -1.887 0.757
H27 -5.981 -0.161 0.422
H28 -5.491 2.216 0.936
H29 -3.244 2.842 1.762
H30 -1.499 1.143 2.051